Calculated conformers (isolated molecules, atoms numbered as in the SMILES, hydrogens last, machine-learned potential, ±0.1 kcal/mol):

N#C/C=N/OC(=O)Cc1ccncc1:

| conformer | shape | energy above the lowest (kcal/mol) |
| --- | --- | --- |
| 1 | C3-N4-O5-C6 176°; N4-O5-C6-O7 178°; O5-C6-C8-C9 -76°; C6-C8-C9-C10 -62° | 0.00 |
| 2 | C3-N4-O5-C6 -180°; N4-O5-C6-O7 -3°; O5-C6-C8-C9 -85°; C6-C8-C9-C10 116° | 0.44 |
| 3 | C3-N4-O5-C6 180°; N4-O5-C6-O7 3°; O5-C6-C8-C9 85°; C6-C8-C9-C10 -121° | 0.44 |
| 4 | C3-N4-O5-C6 180°; N4-O5-C6-O7 -180°; O5-C6-C8-C9 180°; C6-C8-C9-C10 -90° | 0.77 |
| 5 | C3-N4-O5-C6 178°; N4-O5-C6-O7 -2°; O5-C6-C8-C9 141°; C6-C8-C9-C10 -113° | 0.88 |

CON[C@H]1O[C@H](Cl)[C@H](N)[C@H]1OC:

| conformer | shape | energy above the lowest (kcal/mol) |
| --- | --- | --- |
| 1 | C1-O2-N3-C4 -135°; O2-N3-C4-O5 -57°; C6-C8-N9-H20 -62°; C8-C10-O11-C12 -169° | 0.00 |
| 2 | C1-O2-N3-C4 -135°; O2-N3-C4-O5 -56°; C6-C8-N9-H20 77°; C8-C10-O11-C12 -166° | 1.09 |
| 3 | C1-O2-N3-C4 -115°; O2-N3-C4-O5 83°; C6-C8-N9-H20 73°; C8-C10-O11-C12 -85° | 1.51 |
| 4 | C1-O2-N3-C4 119°; O2-N3-C4-O5 -64°; C6-C8-N9-H20 72°; C8-C10-O11-C12 -80° | 1.80 |
| 5 | C1-O2-N3-C4 -113°; O2-N3-C4-O5 85°; C6-C8-N9-H20 -61°; C8-C10-O11-C12 -165° | 1.82 |

CON[C@H]1O[C@H](Cl)[C@H](N)[C@@H]1OC:

| conformer | shape | energy above the lowest (kcal/mol) |
| --- | --- | --- |
| 1 | C1-O2-N3-C4 136°; O2-N3-C4-O5 161°; C6-C8-N9-H20 -62°; C8-C10-O11-C12 163° | 0.00 |
| 2 | C1-O2-N3-C4 119°; O2-N3-C4-O5 -77°; C6-C8-N9-H20 -73°; C8-C10-O11-C12 168° | 0.08 |
| 3 | C1-O2-N3-C4 125°; O2-N3-C4-O5 65°; C6-C8-N9-H20 -66°; C8-C10-O11-C12 169° | 0.61 |
| 4 | C1-O2-N3-C4 -137°; O2-N3-C4-O5 -58°; C6-C8-N9-H20 -68°; C8-C10-O11-C12 71° | 1.01 |
| 5 | C1-O2-N3-C4 -137°; O2-N3-C4-O5 -58°; C6-C8-N9-H20 -169°; C8-C10-O11-C12 165° | 1.49 |